**Conformers (calculated, isolated molecules, atoms numbered as in the SMILES, hydrogens last, from a machine-learned potential, ±0.4 kJ/mol)**

C=CC[P@@H]CC1CC1

| conformer | shape | relative energy (kJ/mol) |
| --- | --- | --- |
| 1 | C1-C2-C3-P4 116°; C2-C3-P4-C5 -56°; C3-P4-C5-C6 -86°; P4-C5-C6-C7 90° | 0.0 |
| 2 | C1-C2-C3-P4 110°; C2-C3-P4-C5 -51°; C3-P4-C5-C6 -72°; P4-C5-C6-C7 -148° | 0.5 |
| 3 | C1-C2-C3-P4 107°; C2-C3-P4-C5 -58°; C3-P4-C5-C6 165°; P4-C5-C6-C7 -86° | 0.6 |
| 4 | C1-C2-C3-P4 -114°; C2-C3-P4-C5 76°; C3-P4-C5-C6 169°; P4-C5-C6-C7 -157° | 3.4 |
| 5 | C1-C2-C3-P4 114°; C2-C3-P4-C5 -172°; C3-P4-C5-C6 170°; P4-C5-C6-C7 -155° | 4.9 |

C=CC[P@@H]CCC(=O)O

| conformer | shape | relative energy (kJ/mol) |
| --- | --- | --- |
| 1 | C1-C2-C3-P4 107°; C2-C3-P4-C5 -57°; C3-P4-C5-C6 167°; P4-C5-C6-C7 175°; C5-C6-C7-O8 -5° | 0.0 |
| 2 | C1-C2-C3-P4 112°; C2-C3-P4-C5 -54°; C3-P4-C5-C6 171°; P4-C5-C6-C7 -76°; C5-C6-C7-O8 -11° | 1.2 |
| 3 | C1-C2-C3-P4 114°; C2-C3-P4-C5 -47°; C3-P4-C5-C6 -69°; P4-C5-C6-C7 -55°; C5-C6-C7-O8 123° | 2.4 |
| 4 | C1-C2-C3-P4 109°; C2-C3-P4-C5 -55°; C3-P4-C5-C6 167°; P4-C5-C6-C7 178°; C5-C6-C7-O8 114° | 3.6 |
| 5 | C1-C2-C3-P4 114°; C2-C3-P4-C5 -172°; C3-P4-C5-C6 171°; P4-C5-C6-C7 176°; C5-C6-C7-O8 -2° | 3.9 |

C=CC[P@@H]CCl

| conformer | shape | relative energy (kJ/mol) |
| --- | --- | --- |
| 1 | C1-C2-C3-P4 -107°; C2-C3-P4-C5 73°; C3-P4-C5-Cl6 53° | 0.0 |
| 2 | C1-C2-C3-P4 104°; C2-C3-P4-C5 -53°; C3-P4-C5-Cl6 -72° | 1.9 |
| 3 | C1-C2-C3-P4 115°; C2-C3-P4-C5 -171°; C3-P4-C5-Cl6 51° | 5.1 |
| 4 | C1-C2-C3-P4 -108°; C2-C3-P4-C5 -159°; C3-P4-C5-Cl6 52° | 6.2 |
| 5 | C1-C2-C3-P4 109°; C2-C3-P4-C5 -56°; C3-P4-C5-Cl6 167° | 8.1 |

C=CC[P@@H]CN

| conformer | shape | relative energy (kJ/mol) |
| --- | --- | --- |
| 1 | C1-C2-C3-P4 109°; C2-C3-P4-C5 -57°; C3-P4-C5-N6 171°; P4-C5-N6-H15 52° | 0.0 |
| 2 | C1-C2-C3-P4 114°; C2-C3-P4-C5 -167°; C3-P4-C5-N6 50°; P4-C5-N6-H15 -179° | 0.1 |
| 3 | C1-C2-C3-P4 -104°; C2-C3-P4-C5 -46°; C3-P4-C5-N6 -70°; P4-C5-N6-H15 -62° | 0.7 |
| 4 | C1-C2-C3-P4 113°; C2-C3-P4-C5 -177°; C3-P4-C5-N6 -78°; P4-C5-N6-H15 -64° | 1.2 |
| 5 | C1-C2-C3-P4 113°; C2-C3-P4-C5 -174°; C3-P4-C5-N6 -77°; P4-C5-N6-H15 64° | 3.0 |